**Enthalpies of isomers (computed, isolated molecules, 298.15 K)**

C10H16S (±0.5 kcal/mol):

| isomer | enthalpy above the lowest of these (kcal/mol) |
| --- | --- |
| CS[C@H]1CCC=C1C1CCC1 | 19.6 |
| C1CC[C@]23CCS[C@H]2C[C@@H]3C1 | 0.0 |

C12H13ClO2 (±0.2 kcal/mol):

| isomer | enthalpy above the lowest of these (kcal/mol) |
| --- | --- |
| C#CC[C@H](O)[C@H](O)Cc1ccc(Cl)cc1 | 1.8 |
| C#CC[C@H](O)[C@@H](O)Cc1ccc(Cl)cc1 | 0.0 |

C5H9N3O5 (±0.6 kcal/mol):

| isomer | enthalpy above the lowest of these (kcal/mol) |
| --- | --- |
| COC(=O)CNC(=O)CN[N+](=O)[O-] | 26.8 |
| COC(=O)CNC(=O)NC[N+](=O)[O-] | 7.7 |
| CC(=O)NCOC(=O)NC[N+](=O)[O-] | 0.6 |
| CC(=O)OCNC(=O)NC[N+](=O)[O-] | 0.0 |

C15H18N4OS (±0.9 kcal/mol):

| isomer | enthalpy above the lowest of these (kcal/mol) |
| --- | --- |
| CCOc1ccccc1CN[C@H]1c2cnnnc2[C@@H]1SC | 108.5 |
| OCc1ncc(/N=N/[C@H]2CCC[C@H]2Sc2ccccc2)[nH]1 | 54.0 |
| c1nnc2ccc(O[C@H]3CSC[C@H]4CCNC[C@@H]43)cc2n1 | 50.2 |
| N[C@H]1CC[C@H](Oc2cnnc3c4c(ncc23)CCSC4)C1 | 48.8 |
| O[C@H](c1nccc2ccnnc12)[C@H]1CC[C@H]2SCC[C@H]2N1 | 44.8 |
| CC(=O)[C@H]1NC[C@H](N(C)c2ccc3nccnc3c2)CS1 | 41.4 |
| CC(=O)Nc1ccc(NN)cc1[C@H](N)Sc1ccccc1 | 35.8 |
| O=C(C[C@H]1C[C@@H](Cc2ccncn2)CCN1)c1nccs1 | 28.1 |
| CS/C(=C/c1cccc(C(C)C)c1)NC(=O)c1ncn[nH]1 | 25.5 |
| Cc1cccc(/N=C/c2ncsn2)c1C(C)(C)CC(N)=O | 25.2 |
| CN1CCCc2ccc(NC(=O)c3cc(N)cs3)c(N)c21 | 15.9 |
| NCc1scnc1NC(=O)Nc1ccc2c(c1)CCCC2 | 0.0 |

C12H13FO (±0.2 kcal/mol):

| isomer | enthalpy above the lowest of these (kcal/mol) |
| --- | --- |
| C=CCOC/C=C\c1ccc(F)cc1 | 1.1 |
| C=CCOC/C=C/c1ccc(F)cc1 | 0.0 |

C6H9NO5S (±0.2 kcal/mol):

| isomer | enthalpy above the lowest of these (kcal/mol) |
| --- | --- |
| CC(=O)O[C@H]1C(=O)N[C@H]1S(C)(=O)=O | 1.1 |
| CC(=O)O[C@H]1C(=O)N[C@@H]1S(C)(=O)=O | 0.0 |

C12H21F4N2OPSi (±0.3 kcal/mol):

| isomer | enthalpy above the lowest of these (kcal/mol) |
| --- | --- |
| CC[Si@](C)(CP(C)C)c1nc(C(F)(F)F)cn1C[C@@H](O)F | 1.5 |
| CC[Si@](C)(CP(C)C)c1nc(C(F)(F)F)cn1C[C@H](O)F | 0.0 |

C11H18BrNO (±0.2 kcal/mol):

| isomer | enthalpy above the lowest of these (kcal/mol) |
| --- | --- |
| C=C[C@H]1[C@H]2CCNC[C@H]2C[C@H]1[C@@H](O)Br | 2.8 |
| C=C[C@H]1[C@H]2CCNC[C@H]2C[C@@H]1[C@@H](O)Br | 1.9 |
| C=C[C@H]1[C@H]2CCNC[C@@H]2C[C@H]1[C@H](O)Br | 1.4 |
| C=C[C@H]1[C@@H]2CCNC[C@H]2C[C@H]1[C@H](O)Br | 0.0 |